# Heats of reaction (calculated, gas phase, 298.15 K, ±0.6 to 1.3 kcal/mol)

reaction,reaction enthalpy (kcal/mol)
O=C(O)CC(=O)OC[N+](=O)[O-] + ClCl -> O=C(O)CC(=O)OC(Cl)[N+](=O)[O-] + Cl,-22.7
O=C(O)CC(=O)OC[N+](=O)[O-] -> CC(=O)OC[N+](=O)[O-] + O=C=O,-11.1
O=C(O)CC(=O)OC[N+](=O)[O-] + C -> CCC(=O)O + O=COC[N+](=O)[O-],6.6
O=C(O)CC(=O)OC[N+](=O)[O-] + 3 [H][H] -> NCOC(=O)CC(=O)O + 2 O,-111.8
O=C(O)CC(=O)OC[N+](=O)[O-] + CO -> COC(=O)CC(=O)OC[N+](=O)[O-] + O,-5.4
O=C(O)CC(=O)OC[N+](=O)[O-] + ClCl -> O=C(O)C(Cl)C(=O)OC[N+](=O)[O-] + Cl,-19.9
O=C(O)CC(=O)OC[N+](=O)[O-] + C -> CCC(=O)OC[N+](=O)[O-] + O=CO,5.1
O=C(O)CC(=O)OC[N+](=O)[O-] + CN -> CNC(=O)CC(=O)OC[N+](=O)[O-] + O,-9.0
CN(CCC(=O)n1cc(CC(O)OC(F)(F)F)cn1)CB(O)O + O -> CN(CCC(O)(O)n1cc(CC(O)OC(F)(F)F)cn1)CB(O)O,-4.8
CN(CCC(=O)n1cc(CC(O)OC(F)(F)F)cn1)CB(O)O + ClCl -> CN(CCC(=O)n1cc(CC(O)(Cl)OC(F)(F)F)cn1)CB(O)O + Cl,-23.3
CN(CCC(=O)n1cc(CC(O)OC(F)(F)F)cn1)CB(O)O -> CN(CCC(=O)n1cc(C=COC(F)(F)F)cn1)CB(O)O + O,20.7
CN(CCC(=O)n1cc(CC(O)OC(F)(F)F)cn1)CB(O)O + O[N+](=O)[O-] -> CN(CCC(=O)n1cc(CC(O)OC(F)(F)F)c([N+](=O)[O-])n1)CB(O)O + O,-25.5
CN(CCC(=O)n1cc(CC(O)OC(F)(F)F)cn1)CB(O)O + ClCl -> CN(CCC(=O)n1cc(CC(O)OC(F)(F)F)c(Cl)n1)CB(O)O + Cl,-25.4
CN(CCC(=O)n1cc(CC(O)OC(F)(F)F)cn1)CB(O)O + O[N+](=O)[O-] -> CN(CCC(=O)n1ncc(CC(O)OC(F)(F)F)c1[N+](=O)[O-])CB(O)O + O,-16.5
CN(CCC(=O)n1cc(CC(O)OC(F)(F)F)cn1)CB(O)O + CO -> COC(O)(CCN(C)CB(O)O)n1cc(CC(O)OC(F)(F)F)cn1,-4.7
CN(CCC(=O)n1cc(CC(O)OC(F)(F)F)cn1)CB(O)O + C -> CCCN(C)CB(O)O + O=Cn1cc(CC(O)OC(F)(F)F)cn1,13.0
COc1cccc(C(=O)CO)c1 + NO -> COc1cccc(C(CO)=NO)c1 + O,-6.2
COc1cccc(C(=O)CO)c1 + C -> CCO + COc1cccc(C=O)c1,9.6
COc1cccc(C(=O)CO)c1 + CN -> CN=C(CO)c1cccc(OC)c1 + O,0.2
COc1cccc(C(=O)CO)c1 + O -> COc1cccc(C(O)(O)CO)c1,-4.1
COc1cccc(C(=O)CO)c1 + O[N+](=O)[O-] -> COc1ccc([N+](=O)[O-])c(C(=O)CO)c1 + O,-24.2
COc1cccc(C(=O)CO)c1 + ClCl -> COc1cccc(C(=O)C(O)Cl)c1 + Cl,-31.0
COc1cccc(C(=O)CO)c1 + ClCl -> COc1cc(Cl)cc(C(=O)CO)c1 + Cl,-28.6
COc1cccc(C(=O)CO)c1 + ClCl -> O=C(CO)c1cccc(OCCl)c1 + Cl,-29.4
C=CNC(=S)NC(C)C + ClCl -> C=CNC(=S)NC(C)CCl + Cl,-29.5
C=CNC(=S)NC(C)C + Cl -> CC(C)NC(=S)NCCCl,-13.3
C=CNC(=S)NC(C)C + C -> C=CNC(=S)NCC + CC,5.7
C=CNC(=S)NC(C)C + ClCl -> C=CNC(=S)NC(C)(C)Cl + Cl,-31.8
C=CNC(=S)NC(C)C + [H][H] -> CCNC(=S)NC(C)C,-27.5
C=CNC(=S)NC(C)C + O -> CC(C)NC(=S)NC(C)O,-16.6
C=CNC(=S)NC(C)C + O -> CC(C)NC(=S)NCCO,-7.6
C=CNC(=S)NC(C)C + C=CC=C -> CC(C)NC(=S)NC1CC=CCC1,-38.7